A distorted molecule: calculated positions (Å) and forces (kcal/mol/Å, ±0.2); atoms in the order of the SMILES, hydrogens last

O=CN[C@H](C(=O)O)c1ccco1:

Energy above the relaxed shape: 122.6 kcal/mol

19
positions, forces
O -0.179 -3.437 -0.169 68.5 -4.9 -54.5
C 0.812 -2.944 -0.752 -62.3 100.0 74.3
N 1.034 -1.529 -0.521 -126.8 -30.6 51.5
C -0.294 -0.673 -0.070 85.5 -154.9 106.7
C -1.397 -0.615 -0.951 62.2 -22.2 -55.4
O -1.166 -0.793 -2.108 -33.0 -0.7 -43.5
O -2.454 -0.311 -0.332 -122.3 25.0 -14.7
C 0.136 0.521 0.442 56.4 186.4 135.6
C 0.062 1.298 1.780 26.6 -19.3 -152.0
C 0.662 2.607 1.394 -17.4 -75.2 -46.3
C 1.124 2.659 0.056 -247.9 -334.3 260.3
O 0.841 1.296 -0.386 25.1 57.3 -54.4
H 1.706 -3.167 -1.288 7.7 -50.4 -15.1
H 1.511 -0.936 -1.090 47.7 30.0 -56.3
H -0.560 -1.207 0.934 -1.8 9.1 -45.2
H -3.203 -0.197 -1.018 35.9 -6.0 35.0
H -0.441 0.866 2.612 -3.3 9.6 15.3
H 0.532 3.409 1.998 5.3 54.2 40.7
H 1.601 3.257 -0.336 193.8 227.0 -182.0